**Tautomeric equilibria (calculated, isolated molecules, 298.15 K, ±0.4 kcal/mol)**

tautomer A: tautomer B | ΔH (A to B) (kcal/mol) | ΔG (A to B) (kcal/mol)
- CCC=CC(N)=O: CCC=CC(=N)O | 10.8 | 11.9
- CCC=CCNC(C)=O: C=C(O)NCC=CCC | 24.3 | 25.2
- CCC=CCNC(C)=O: CCC=CCN=C(C)O | 13.1 | 13.6
- CCCC=CCC(C)=O: C=C(O)CC=CCCC | 11.1 | 11.8
- CCCC=CCC(C)=O: CCCCC=CC(C)=O | -1.9 | -1.8
- CCCC=CCC(C)=O: C=C(O)C=CCCCC | 9.3 | 10.0
- CCCC=CCC(C)=O: CCCC=CC=C(C)O | 5.7 | 5.9
- CCCC=CN: CCCCC=N | -1.5 | -2.0
- CCCC=C[N+](=O)[O-]: CCCC=C=[N+]([O-])O | 38.5 | 37.9
- CN(C)C=CCCC(=O)O: CN(C)C=CCC=C(O)O | 23.5 | 24.5
- CN(C)CC=CCC(=O)O: CN(C)CC=CC=C(O)O | 22.9 | 21.0
- CN(C)CC=C[N+](=O)[O-]: CN(C)CC=C=[N+]([O-])O | 38.1 | 37.1